Geometry, computed (gas phase, Å, at the energy minimum):

36
C15H16N2OS2
H -5.900 -3.669 -0.003
C -1.457 -0.523 1.224
H 0.533 2.158 1.659
N -3.285 -3.456 -2.099
C 0.113 1.413 0.981
H -5.065 -4.500 -2.206
H 4.235 3.794 0.431
C 0.702 -0.348 2.521
C -0.547 0.394 1.898
C -0.153 2.206 -0.315
H -0.712 1.656 -1.066
C -2.576 -2.624 -1.344
H 4.056 2.061 0.049
O 1.737 4.075 0.714
C -3.039 -2.157 -0.106
H 0.631 -1.414 2.328
H 3.327 -1.043 -0.576
C 2.633 -0.852 -1.392
S 2.290 0.260 1.773
C -4.471 -3.822 -1.608
C -4.935 -3.360 -0.382
C -2.224 -1.264 0.657
H -0.531 3.215 -0.189
H -1.609 -2.307 -1.712
H 3.912 3.256 -1.233
S 0.968 -0.649 -0.743
C 1.384 2.080 -0.557
C 1.332 0.781 0.332
H -1.093 0.895 2.698
N -4.230 -2.527 0.382
H 2.948 0.024 -1.958
H 2.610 -1.712 -2.057
H 0.769 -0.177 3.592
C 3.706 3.068 -0.178
C 2.224 3.176 0.064
H 1.717 1.895 -1.577

Structure: CS[C@]12SC[C@H](C#Cc3cnccn3)[C@@H]1C[C@H]2C(C)=O

36
C15H16N2OS2
C -0.922 0.259 -1.904
C 1.626 2.550 1.581
N 2.034 1.900 3.847
H -1.331 0.212 -2.916
H 1.623 0.620 -3.721
H 2.225 0.122 -2.130
N 2.037 3.809 1.780
C 1.006 -3.052 -0.194
C 0.790 1.696 -0.766
H 1.695 -3.129 -1.032
C 2.445 4.095 3.015
C 1.176 2.159 0.281
H 1.292 0.594 2.423
C 1.628 1.604 2.616
C -0.473 -1.174 -1.638
S 0.420 -1.354 -0.044
H -1.900 0.164 0.071
H 0.069 2.007 -2.685
S 0.631 -1.467 -3.032
H -3.506 -3.194 1.213
C -3.190 -2.276 0.728
H 2.783 5.107 3.194
C 2.444 3.156 4.039
C 0.295 1.166 -2.029
O -2.045 -3.735 -0.767
H 1.536 -3.258 0.734
H -2.580 -1.686 1.412
H -3.057 0.546 -1.237
H 2.780 3.418 5.033
C -1.995 -1.466 -1.416
C -2.134 0.033 -0.983
H 0.183 -3.750 -0.312
H -4.056 -1.670 0.459
H -2.489 -1.629 -2.377
C 1.339 0.226 -2.749
C -2.377 -2.602 -0.493

Structure: CS[C@]12SC[C@H](C#Cc3cnccn3)[C@@H]1C[C@@H]2C(C)=O